## Computed deprotonation enthalpies of C=C[SiH2]OCS(C)(=O)=O (gas phase, 298.15 K, machine-learned potential, ±2 kJ/mol)

ion formed: atom, deprotonation enthalpy (kJ/mol)
- C=C[SiH2]OCS([CH2-])(=O)=O: C, 1501
- C=C[SiH2]O[CH-]S(C)(=O)=O: C, 1527